Geometry and vibrations, calculated (gas phase, Å, at the energy minimum)

**CC(=O)[C@@]12CCN[C@@H]1[C@@H]1CCC[C@@]1(/C=C/[C@H]1C[C@@H](N(C)C)NS1)S2, C18H29N3OS2**

Harmonic vibrations (cm^-1): 19, 27, 36, 46, 60, 76, 81, 101, 108, 133, 138, 159, 166, 190, 195, 206, 210, 232, 238, 275, 280, 308, 321, 327, 337, 353, 363, 387, 411, 440, 469, 481, 499, 502, 516, 551, 564, 572, 577, 593, 626, 674, 702, 732, 739, 779, 784, 795, 849, 884, 888, 890, 902, 916, 924, 929, 951, 965, 967, 985, 988, 1002, 1008, 1018, 1036, 1053, 1055, 1068, 1074, 1088, 1093, 1097, 1103, 1107, 1132, 1138, 1144, 1154, 1176, 1179, 1192, 1203, 1207, 1222, 1226, 1241, 1253, 1259, 1270, 1271, 1289, 1301, 1302, 1316, 1317, 1320, 1325, 1327, 1334, 1343, 1367, 1377, 1380, 1393, 1406, 1409, 1417, 1437, 1442, 1472, 1478, 1484, 1488, 1494, 1496, 1498, 1504, 1504, 1512, 1522, 1523, 1523, 1708, 1761, 2928, 2946, 2954, 2966, 3011, 3026, 3038, 3047, 3057, 3060, 3070, 3072, 3072, 3092, 3093, 3094, 3100, 3110, 3113, 3124, 3125, 3132, 3140, 3144, 3152, 3155, 3156, 3466, 3532
Zero-point energy: 12.475 eV
Entropy at 298.15 K (vibrations below 60 cm^-1 counted as 60): 687.7 J/(mol K)
Rotational constants (GHz): 0.371, 0.113, 0.102

53
CC(=O)[C@@]12CCN[C@@H]1[C@@H]1CCC[C@@]1(/C=C/[C@H]1C[C@@H](N(C)C)NS1)S2
C -1.4838 4.9325 0.0706
C -0.0294 4.5542 -0.0935
O 0.8314 5.4036 -0.1484
C 0.2834 3.0657 -0.2040
C -0.3930 2.4147 -1.4332
C 0.7710 2.1581 -2.3831
N 1.8440 1.7826 -1.4629
C 1.7992 2.7723 -0.3852
C 2.2964 2.2735 0.9507
C 3.6081 1.5419 1.1965
C 3.3620 0.8681 2.5800
C 1.8626 1.0921 2.9265
C 1.2353 1.3363 1.5483
C 1.1016 0.0203 0.8228
C -0.0316 -0.6005 0.4967
C -0.0684 -1.8787 -0.2653
C -1.0694 -2.9084 0.2658
C -1.6829 -3.6398 -0.9325
N -2.8982 -4.3567 -0.6090
C -3.3681 -5.1156 -1.7622
C -2.7196 -5.2547 0.5207
N -2.0004 -2.6097 -1.9249
S -0.6282 -1.5893 -2.0112
S -0.2596 2.3559 1.4295
H -1.8666 5.2495 -0.9002
H -2.0943 4.1056 0.4272
H -1.5550 5.7755 0.7523
H -0.8513 1.4704 -1.1505
H -1.1597 3.0523 -1.8725
H 1.0044 3.0683 -2.9518
H 0.5609 1.3516 -3.0841
H 2.7451 1.7956 -1.9219
H 2.2871 3.7129 -0.6587
H 2.2894 3.1504 1.6076
H 4.4587 2.2209 1.2164
H 3.7971 0.7970 0.4239
H 3.5883 -0.1959 2.5343
H 3.9999 1.2962 3.3508
H 1.4237 0.2460 3.4513
H 1.7379 1.9855 3.5389
H 2.0385 -0.4713 0.5800
H -0.9887 -0.1337 0.7040
H 0.9315 -2.3065 -0.3316
H -0.5737 -3.5818 0.9634
H -1.8799 -2.3992 0.7938
H -0.9247 -4.2990 -1.3888
H -3.4769 -4.4568 -2.6179
H -4.3342 -5.5575 -1.5264
H -2.6710 -5.9237 -2.0299
H -1.9182 -5.9894 0.3479
H -3.6474 -5.8001 0.6812
H -2.4945 -4.6981 1.4263
H -2.7883 -2.0832 -1.5576

**CC(=O)[C@@]12CCN[C@@H]1[C@@H]1CCC[C@]1(/C=C/[C@H]1C[C@H](N(C)C)NS1)S2, C18H29N3OS2**

Harmonic vibrations (cm^-1): 13, 23, 36, 48, 55, 70, 88, 109, 118, 149, 151, 157, 165, 177, 205, 217, 219, 235, 239, 268, 296, 309, 324, 337, 351, 353, 355, 380, 408, 428, 454, 466, 500, 505, 518, 546, 566, 581, 605, 620, 643, 669, 678, 731, 760, 775, 784, 815, 835, 872, 875, 889, 903, 909, 917, 931, 945, 947, 965, 968, 982, 985, 989, 1017, 1022, 1053, 1059, 1065, 1074, 1078, 1085, 1094, 1096, 1115, 1126, 1134, 1139, 1155, 1171, 1176, 1195, 1205, 1219, 1228, 1233, 1246, 1257, 1260, 1269, 1274, 1289, 1297, 1303, 1316, 1320, 1323, 1329, 1333, 1344, 1346, 1360, 1371, 1375, 1381, 1386, 1395, 1409, 1442, 1462, 1472, 1474, 1484, 1487, 1488, 1490, 1495, 1498, 1504, 1512, 1512, 1519, 1523, 1705, 1753, 2927, 2946, 2955, 3014, 3047, 3047, 3047, 3058, 3060, 3065, 3075, 3080, 3080, 3092, 3094, 3103, 3110, 3110, 3121, 3124, 3125, 3126, 3141, 3143, 3155, 3159, 3163, 3467, 3563
Zero-point energy: 12.482 eV
Entropy at 298.15 K (vibrations below 60 cm^-1 counted as 60): 684.8 J/(mol K)
Rotational constants (GHz): 0.466, 0.087, 0.085

53
CC(=O)[C@@]12CCN[C@@H]1[C@@H]1CCC[C@]1(/C=C/[C@H]1C[C@H](N(C)C)NS1)S2
C -2.2054 -2.9963 2.8611
C -0.8422 -3.3961 3.3684
O -0.7051 -3.8920 4.4655
C 0.3745 -3.1698 2.4754
C 1.6201 -3.8738 3.0048
C 2.4942 -3.9570 1.7643
N 1.5690 -4.1795 0.6410
C 0.2288 -3.6963 1.0214
C -0.3194 -2.5825 0.1196
C 0.0059 -2.7449 -1.3763
C 1.1165 -1.7176 -1.7019
C 1.5793 -1.1738 -0.3466
C 0.3241 -1.2401 0.5281
C -0.6364 -0.1063 0.3123
C -0.4387 0.9764 -0.4416
C -1.4651 2.0408 -0.6336
C -0.9220 3.4694 -0.4622
C -0.6600 4.0561 -1.8560
N -0.5556 5.4993 -1.8580
C 0.4276 5.9738 -0.8964
C -0.2053 5.9842 -3.1884
N -1.7941 3.6618 -2.6937
S -2.0424 1.9992 -2.3913
S 0.6548 -1.3609 2.3282
H -2.4852 -3.6224 2.0128
H -2.2024 -1.9610 2.5270
H -2.9283 -3.1305 3.6594
H 2.0765 -3.3428 3.8370
H 1.3372 -4.8687 3.3523
H 3.0304 -3.0177 1.6210
H 3.2295 -4.7578 1.8071
H 1.5203 -5.1673 0.4429
H -0.4764 -4.5334 1.0021
H -1.3962 -2.5277 0.2850
H 0.3426 -3.7595 -1.5795
H -0.8797 -2.5599 -1.9818
H 0.7123 -0.9162 -2.3195
H 1.9407 -2.1724 -2.2478
H 2.0068 -0.1731 -0.3940
H 2.3314 -1.8365 0.0719
H -1.5853 -0.2098 0.8324
H 0.4885 1.1126 -0.9876
H -2.3105 1.8658 0.0299
H -1.6677 4.0998 0.0255
H -0.0266 3.4518 0.1580
H 0.2341 3.5800 -2.2933
H 0.1240 5.7332 0.1187
H 1.4269 5.5487 -1.0770
H 0.5016 7.0561 -0.9795
H -0.9295 5.6280 -3.9141
H -0.2114 7.0723 -3.1821
H 0.7941 5.6426 -3.4963
H -2.6006 4.1918 -2.3749